Deprotonation enthalpies, calculated (gas phase, 298.15 K, from a machine-learned potential, ±0.5 kcal/mol)

**Cc1cc(S)nc(C(C)(C)C)n1**

ion formed: atom | deprotonation enthalpy (kcal/mol)
Cc1cc([S-])nc(C(C)(C)C)n1: S | 332.7

**Cc1nc(CO)cc(C(N)=O)n1**

Cc1nc(CO)cc(C([NH-])=O)n1: N | 353.8
Cc1nc(C[O-])cc(C(N)=O)n1: O | 363.7

**Cc1nc(O)cc(N(C)C)n1**

Cc1nc([O-])cc(N(C)C)n1: O | 343.8